# Calculated conformers of NC(=O)c1cnc2c(c1OC(=O)c1nn[nH]n1)CCCC2 (gas phase, atoms numbered as in the SMILES, hydrogens last, from a machine-learned potential, ±0.4 kJ/mol)

conformer: shape | ΔE (kJ/mol)
1: H22-N1-C2-O3 5°; N1-C2-C4-C5 166°; C8-C9-O10-C11 78°; C9-O10-C11-O12 -9°; O10-C11-C13-N14 -17° | 0.0
2: H22-N1-C2-O3 5°; N1-C2-C4-C5 166°; C8-C9-O10-C11 77°; C9-O10-C11-O12 -6°; O10-C11-C13-N14 166° | 4.3
3: H22-N1-C2-O3 158°; N1-C2-C4-C5 -37°; C8-C9-O10-C11 127°; C9-O10-C11-O12 -11°; O10-C11-C13-N14 176° | 6.6
4: H22-N1-C2-O3 162°; N1-C2-C4-C5 -33°; C8-C9-O10-C11 -95°; C9-O10-C11-O12 14°; O10-C11-C13-N14 2° | 7.3
5: H22-N1-C2-O3 -162°; N1-C2-C4-C5 -133°; C8-C9-O10-C11 94°; C9-O10-C11-O12 5°; O10-C11-C13-N14 -169°; hydrogen bond N1-H···O12 2.21 Å | 8.7